Geometry and vibrations of O=C(Nc1ccsc1)[C@@H]1CCC[C@@H]2NCN[C@H]21, C12H17N3OS, computed (isolated molecules, Å, at the energy minimum)

Harmonic vibrations (cm^-1): 36, 41, 72, 83, 106, 138, 180, 187, 229, 262, 304, 335, 352, 354, 404, 418, 466, 472, 519, 572, 608, 632, 667, 688, 699, 716, 752, 796, 805, 825, 858, 865, 870, 880, 885, 898, 906, 949, 973, 977, 993, 1008, 1018, 1050, 1077, 1097, 1106, 1133, 1147, 1157, 1163, 1185, 1194, 1216, 1252, 1259, 1270, 1287, 1291, 1319, 1327, 1341, 1368, 1371, 1382, 1391, 1404, 1407, 1413, 1461, 1466, 1476, 1494, 1495, 1506, 1534, 1597, 1625, 1734, 2979, 2989, 3003, 3019, 3026, 3034, 3062, 3088, 3092, 3107, 3120, 3207, 3257, 3293, 3446, 3480, 3510
Zero-point energy: 180.8 kcal/mol
Entropy at 298.15 K (vibrations below 60 cm^-1 counted as 60): 510.9 J/(mol K)
Rotational constants (GHz): 0.939, 0.213, 0.178

34
O=C(Nc1ccsc1)[C@@H]1CCC[C@@H]2NCN[C@H]21 C12H17N3OS
H -1.791 1.586 -3.674
H 1.785 1.378 2.659
S -1.152 0.219 -5.607
C 0.841 0.991 3.057
H -1.710 0.216 0.952
C 1.273 -2.323 1.450
H -0.111 2.936 3.080
N 0.348 -1.648 0.500
H 0.807 -3.245 1.792
C -0.610 -0.189 -3.152
C 0.379 -0.241 0.922
C -0.016 -1.266 -3.876
H 0.319 2.474 0.702
H 2.211 -2.571 0.957
H 0.005 -0.888 -1.301
C -1.263 0.699 -3.966
H -1.400 2.662 0.964
C -0.309 1.936 2.693
C -0.234 -1.168 -5.217
H 0.949 0.907 4.139
C -0.788 0.645 0.537
H 0.541 -2.065 -3.409
H -1.220 1.584 3.185
H -0.412 -0.715 2.838
H 0.097 -1.840 -5.990
N 1.531 -1.411 2.583
H -0.588 -1.996 0.682
C 0.540 -0.348 2.432
N -0.484 -0.126 -1.760
H 1.299 0.204 0.519
C -1.037 0.825 -0.959
H 2.450 -1.001 2.466
O -1.699 1.758 -1.380
C -0.551 2.018 1.185